## Bond dissociation enthalpies, calculated (gas phase, 298.15 K, machine-learned potential, ±0.02 eV)

### COC(=O)c1cnc(C(C)(C)C)cn1

bond	radicals formed	bond dissociation enthalpy (eV)
C-C	COC(=O)c1cnc([C](C)C)cn1 + methyl radical ([CH3])	3.241
C-O	methyl radical ([CH3]) + CC(C)(C)c1cnc(C([O])=O)cn1	3.823
C-C	COC(=O)c1cn[c]cn1 + tert-butyl radical (C[C](C)C)	4.215
C-H	[CH2]OC(=O)c1cnc(C(C)(C)C)cn1 + hydrogen atom ([H])	4.303
C-C	CO[C]=O + CC(C)(C)c1cn[c]cn1	4.341
C-O	methoxy radical (C[O]) + CC(C)(C)c1cnc([C]=O)cn1	4.360
C-H	[CH2]C(C)(C)c1cnc(C(=O)OC)cn1 + hydrogen atom ([H])	4.439
C-H	COC(=O)c1cnc(C(C)(C)C)[c]n1 + hydrogen atom ([H])	4.605
C-H	COC(=O)c1[c]nc(C(C)(C)C)cn1 + hydrogen atom ([H])	4.694

### C=C(C)CC(=O)C(C)=O

bond	radicals formed	bond dissociation enthalpy (eV)
C-C	[CH2]C(=C)C + CC(=O)[C]=O	3.063
C-C	C=C(C)C[C]=O + acetyl radical (C[C]=O)	3.178
C-H	C=C(C)[CH]C(=O)C(C)=O + hydrogen atom ([H])	3.523
C-C	C=C(C)CC(=O)[C]=O + methyl radical ([CH3])	3.646
C-H	[CH2]C(=C)CC(=O)C(C)=O + hydrogen atom ([H])	3.847
C-C	C=[C]C + [CH2]C(=O)C(C)=O	3.953
C-H	[CH2]C(=O)C(=O)CC(=C)C + hydrogen atom ([H])	4.129
C-C	C=[C]CC(=O)C(C)=O + methyl radical ([CH3])	4.354
C-H	[CH]=C(C)CC(=O)C(C)=O + hydrogen atom ([H])	4.865

### O=S(=O)(CCl)NCO

bond	radicals formed	bond dissociation enthalpy (eV)
C-S	O=[S](=O)NCO + [CH2]Cl	3.050
N-S	O=[S](=O)CCl + [NH]CO	3.396
C-Cl	[CH2]S(=O)(=O)NCO + chlorine atom ([Cl])	3.547
C-N	[NH]S(=O)(=O)CCl + [CH2]O	4.048
C-O	[CH2]NS(=O)(=O)CCl + hydroxyl radical ([OH])	4.126
C-H	O=S(=O)(CCl)N[CH]O + hydrogen atom ([H])	4.223
C-H	O=S(=O)([CH]Cl)NCO + hydrogen atom ([H])	4.259
N-H	O=S(=O)(CCl)[N]CO + hydrogen atom ([H])	4.644
O-H	[O]CNS(=O)(=O)CCl + hydrogen atom ([H])	4.650

### COS(=O)(=O)OCc1ccc([N+](=O)[O-])cc1

bond	radicals formed	bond dissociation enthalpy (eV)
C-N	COS(=O)(=O)OCc1cc[c]cc1 + O=[N+][O-]	3.149
C-O	COS([O])(=O)=O + [CH2]c1ccc([N+](=O)[O-])cc1	3.264
O-S	CO[S](=O)=O + [O]Cc1ccc([N+](=O)[O-])cc1	3.667
O-S	methoxy radical (C[O]) + O=[N+]([O-])c1ccc(CO[S](=O)=O)cc1	3.695
C-H	COS(=O)(=O)O[CH]c1ccc([N+](=O)[O-])cc1 + hydrogen atom ([H])	3.773
C-O	methyl radical ([CH3]) + [O]S(=O)(=O)OCc1ccc([N+](=O)[O-])cc1	3.888
C-H	[CH2]OS(=O)(=O)OCc1ccc([N+](=O)[O-])cc1 + hydrogen atom ([H])	4.407
C-C	[CH2]OS(=O)(=O)OC + O=[N+]([O-])c1cc[c]cc1	4.515
C-H	COS(=O)(=O)OCc1[c]cc([N+](=O)[O-])cc1 + hydrogen atom ([H])	4.934
C-H	COS(=O)(=O)OCc1c[c]c([N+](=O)[O-])cc1 + hydrogen atom ([H])	5.020

### N#CCCC(=O)SCC1CCC1

bond	radicals formed	bond dissociation enthalpy (eV)
C-S	N#CCC[C]=O + [S]CC1CCC1	3.337
C-C	[CH2]C#N + [CH2]C(=O)SCC1CCC1	3.370
C-S	N#CCCC(=O)[S] + [CH2]C1CCC1	3.399
C-C	[CH2]CC#N + O=[C]SCC1CCC1	3.606
C-C	[CH2]SC(=O)CCC#N + [CH]1CCC1	3.736
C-H	N#C[CH]CC(=O)SCC1CCC1 + hydrogen atom ([H])	4.051
C-H	N#CCCC(=O)S[CH]C1CCC1 + hydrogen atom ([H])	4.104
C-H	N#CC[CH]C(=O)SCC1CCC1 + hydrogen atom ([H])	4.116
C-H	N#CCCC(=O)SC[C]1CCC1 + hydrogen atom ([H])	4.211
C-H	N#CCCC(=O)SCC1C[CH]C1 + hydrogen atom ([H])	4.340
C-H	N#CCCC(=O)SCC1[CH]CC1 + hydrogen atom ([H])	4.355
C-C	[C]#N + [CH2]CC(=O)SCC1CCC1	5.236

### CSc1ccc2cc(O)oc2c1

bond	radicals formed	bond dissociation enthalpy (eV)
C-S	methyl radical ([CH3]) + Oc1cc2ccc([S])cc2o1	2.777
O-H	CSc1ccc2cc([O])oc2c1 + hydrogen atom ([H])	2.835
C-S	C[S] + Oc1cc2cc[c]cc2o1	3.732
C-H	[CH2]Sc1ccc2cc(O)oc2c1 + hydrogen atom ([H])	4.051
C-H	CSc1[c]cc2cc(O)oc2c1 + hydrogen atom ([H])	4.877
C-H	CSc1c[c]c2cc(O)oc2c1 + hydrogen atom ([H])	4.920
C-H	CSc1[c]c2oc(O)cc2cc1 + hydrogen atom ([H])	4.958
C-O	CSc1ccc2c[c]oc2c1 + hydroxyl radical ([OH])	5.159
C-H	CSc1ccc2[c]c(O)oc2c1 + hydrogen atom ([H])	5.274

### Fc1[nH]ccc1Cl

bond	radicals formed	bond dissociation enthalpy (eV)
N-H	FC1=C(Cl)C=C[N]1 + hydrogen atom ([H])	3.674
C-Cl	Fc1[c]cc[nH]1 + chlorine atom ([Cl])	4.385
C-H	Fc1[nH][c]cc1Cl + hydrogen atom ([H])	5.226
C-H	Fc1[nH]c[c]c1Cl + hydrogen atom ([H])	5.242
C-F	fluorine atom ([F]) + Clc1[c][nH]cc1	5.583

### CC(=O)NCNS(=O)(=O)c1cccc(C#N)c1

bond	radicals formed	bond dissociation enthalpy (eV)
N-S	CC(=O)NC[NH] + N#Cc1cccc([S](=O)=O)c1	3.387
C-S	CC(=O)NCN[S](=O)=O + N#Cc1c[c]ccc1	3.671
C-N	[CH2]NC(C)=O + N#Cc1cccc(S([NH])(=O)=O)c1	3.836
C-C	methyl radical ([CH3]) + N#Cc1cccc(S(=O)(=O)NCN[C]=O)c1	3.955
C-H	CC(=O)N[CH]NS(=O)(=O)c1cccc(C#N)c1 + hydrogen atom ([H])	4.098
C-N	CC([NH])=O + [CH2]NS(=O)(=O)c1cccc(C#N)c1	4.157
C-H	[CH2]C(=O)NCNS(=O)(=O)c1cccc(C#N)c1 + hydrogen atom ([H])	4.249
C-N	acetyl radical (C[C]=O) + N#Cc1cccc(S(=O)(=O)NC[NH])c1	4.374
N-H	CC(=O)NC[N]S(=O)(=O)c1cccc(C#N)c1 + hydrogen atom ([H])	4.619
N-H	CC(=O)[N]CNS(=O)(=O)c1cccc(C#N)c1 + hydrogen atom ([H])	4.726
C-H	CC(=O)NCNS(=O)(=O)c1c[c]cc(C#N)c1 + hydrogen atom ([H])	4.932
C-H	CC(=O)NCNS(=O)(=O)c1cc[c]c(C#N)c1 + hydrogen atom ([H])	4.985
C-H	CC(=O)NCNS(=O)(=O)c1[c]ccc(C#N)c1 + hydrogen atom ([H])	4.999
C-H	CC(=O)NCNS(=O)(=O)c1[c]c(C#N)ccc1 + hydrogen atom ([H])	5.032
C-C	CC(=O)NCNS(=O)(=O)c1c[c]ccc1 + [C]#N	5.716